Conformers, computed (isolated molecules, atoms numbered as in the SMILES, hydrogens last, ±0.004 eV)

Cc1nc(NS(=O)(=O)c2ccccc2)co1:

conformer: shape | relative energy (eV)
1: N3-C4-N5-S6 -134°; C4-N5-S6-O7 -52°; N5-S6-C9-C10 -92° | 0.000
2: N3-C4-N5-S6 -132°; C4-N5-S6-O7 -54°; N5-S6-C9-C10 85° | 0.001

NC/C(=N/[C@H]1CCCC[C@H]1O)[C@@H]1C[C@H](S(N)(=O)=O)N1:

1: H20-N1-C2-C3 170°; N1-C2-C3-N4 115°; C3-N4-C5-C6 102°; C9-C10-O11-H34 164°; C2-C3-C12-C13 -13°; N4 on C5 equatorial; O11 on C10 axial; hydrogen bond O11-H···N4 2.18 Å | 0.000
2: H20-N1-C2-C3 75°; N1-C2-C3-N4 -89°; C3-N4-C5-C6 123°; C9-C10-O11-H34 158°; C2-C3-C12-C13 -29°; N4 on C5 equatorial; O11 on C10 axial; hydrogen bond O11-H···N4 2.20 Å; hydrogen bond N16-H···N1 2.00 Å | 0.021
3: H20-N1-C2-C3 -66°; N1-C2-C3-N4 3°; C3-N4-C5-C6 128°; C9-C10-O11-H34 -48°; C2-C3-C12-C13 -21°; N4 on C5 axial; O11 on C10 equatorial; hydrogen bond N19-H···O11 1.95 Å | 0.031
4: H20-N1-C2-C3 151°; N1-C2-C3-N4 -10°; C3-N4-C5-C6 116°; C9-C10-O11-H34 168°; C2-C3-C12-C13 122°; N4 on C5 equatorial; O11 on C10 axial; hydrogen bond O11-H···N4 2.24 Å | 0.040
5: H20-N1-C2-C3 69°; N1-C2-C3-N4 -107°; C3-N4-C5-C6 102°; C9-C10-O11-H34 164°; C2-C3-C12-C13 -3°; N4 on C5 equatorial; O11 on C10 axial; hydrogen bond O11-H···N4 2.19 Å | 0.129

NC/C(=N/[C@H]1CCCC[C@H]1O)[C@@H]1C[C@@H](S(N)(=O)=O)N1:

1: H20-N1-C2-C3 -60°; N1-C2-C3-N4 -2°; C3-N4-C5-C6 104°; C9-C10-O11-H34 164°; C2-C3-C12-C13 105°; N4 on C5 equatorial; O11 on C10 axial; hydrogen bond O11-H···N4 2.18 Å | 0.000
2: H20-N1-C2-C3 -70°; N1-C2-C3-N4 -8°; C3-N4-C5-C6 140°; C9-C10-O11-H34 58°; C2-C3-C12-C13 21°; N4 on C5 axial; O11 on C10 equatorial | 0.064
3: H20-N1-C2-C3 170°; N1-C2-C3-N4 128°; C3-N4-C5-C6 138°; C9-C10-O11-H34 159°; C2-C3-C12-C13 -40°; N4 on C5 axial; O11 on C10 equatorial; hydrogen bond O11-H···N19 1.92 Å | 0.130
4: H20-N1-C2-C3 -56°; N1-C2-C3-N4 -2°; C3-N4-C5-C6 139°; C9-C10-O11-H34 -44°; C2-C3-C12-C13 105°; N4 on C5 axial; O11 on C10 equatorial | 0.138
5: H20-N1-C2-C3 -56°; N1-C2-C3-N4 -1°; C3-N4-C5-C6 138°; C9-C10-O11-H34 -53°; C2-C3-C12-C13 103°; N4 on C5 axial; O11 on C10 equatorial | 0.193